Proton affinities, calculated (isolated molecules, 298.15 K, from a machine-learned potential, ±1.8 kJ/mol)

**NC(F)C(=O)NCBr**

ion formed: atom; proton affinity (kJ/mol)
NC(F)C(=[OH+])NCBr: O; 863
[NH3+]C(F)C(=O)NCBr: N; 855

**CC(N)CCS**

CC([NH3+])CCS: N; 942

**O=CC=CC=CCl**

[OH+]=CC=CC=CCl: O; 843

**CC(Br)CCS**

CC(Br)CC[SH2+]: S; 803

**SC1C=CNC=C1**

SC1C=C[NH2+]C=C1: N; 846

**NCC(=O)NCCO**

NCC(=[OH+])NCCO: O; 942
[NH3+]CC(=O)NCCO: N; 932

**N#CCC=NCS**

N#CCC=[NH+]CS: N; 883
[NH+]#CCC=NCS: N; 798
N#CCC=NC[SH2+]: S; 771

**OCc1cc(F)n[nH]1**

OCc1cc(F)[nH+][nH]1: N; 889
[OH2+]Cc1cc(F)n[nH]1: O; 747

**CSCC(C)(C)C(C)C**

C[SH+]CC(C)(C)C(C)C: S; 864

**C=C(C)P(C)C**

C=C(C)[PH+](C)C: P; 960